Distorted molecules, calculated positions (Å) and forces (eV/Å, ±0.009). Atoms in the order of the SMILES, hydrogens last

**C=C[C@H](O)CC=O**

Energy above the relaxed shape: 9.931 eV

atom x y z Fx Fy Fz
C1 2.213 -0.080 1.392 0.101 1.725 -3.808
C2 1.612 0.387 0.094 -6.034 -4.858 19.273
C3 -0.159 0.317 0.052 10.840 15.235 6.657
O4 -0.394 0.275 1.321 -7.899 0.113 3.519
C5 -0.288 -0.438 -0.900 -9.091 -12.583 -5.974
C6 -2.039 -0.152 -1.305 1.964 -5.627 -0.345
O7 -2.657 0.307 -0.410 -1.571 1.359 0.147
H8 1.562 -0.196 2.308 0.863 0.083 -1.444
H9 3.400 -0.196 1.532 -2.940 0.357 -0.477
H10 1.968 0.509 -0.681 6.793 2.125 -13.403
H11 -0.023 1.545 -0.352 -1.297 -2.595 0.793
H12 -1.568 0.557 1.406 4.975 -1.410 -0.242
H13 -0.402 -1.641 -0.407 0.298 2.920 -1.913
H14 0.003 -0.392 -1.837 2.781 0.415 -3.806
H15 -2.444 -1.132 -2.037 0.217 2.742 1.025

**NC(=O)C[C@H](CO)[C@H]1CO1**

Energy above the relaxed shape: 0.264 eV

atom x y z Fx Fy Fz
N1 -0.516 2.005 1.462 0.032 0.024 0.016
C2 -1.252 0.934 1.091 -0.053 -0.056 -0.023
O3 -1.902 0.275 1.893 0.024 0.023 -0.016
C4 -1.216 0.604 -0.386 -0.042 -0.013 0.011
C5 -0.166 -0.460 -0.751 0.527 -0.038 0.918
C6 -0.531 -1.867 -0.275 -0.123 -0.022 -0.062
O7 -0.466 -2.034 1.124 0.004 0.022 0.005
C8 1.209 -0.075 -0.161 -0.757 1.268 -6.234
C9 2.346 0.093 -1.129 -0.663 0.022 1.085
O10 1.640 1.248 -0.654 0.090 -0.632 0.579
H11 0.161 2.394 0.830 -0.007 -0.002 -0.007
H12 -0.411 2.176 2.447 -0.006 0.001 0.003
H13 -1.005 1.507 -0.956 0.011 0.006 -0.005
H14 -2.207 0.243 -0.661 0.006 0.011 -0.001
H15 -0.132 -0.493 -1.845 0.268 0.071 0.115
H16 -1.524 -2.121 -0.659 -0.022 -0.035 0.005
H17 0.177 -2.580 -0.697 0.008 0.008 -0.005
H18 -1.138 -1.468 1.528 0.001 -0.004 -0.003
H19 1.382 -0.273 0.800 0.724 -0.605 3.606
H20 3.345 -0.020 -0.733 0.123 0.108 -0.073
H21 2.226 -0.103 -2.187 -0.147 -0.156 0.087

**C/C=C\c1cccc(-c2cccs2)c1**

Energy above the relaxed shape: 0.578 eV

atom x y z Fx Fy Fz
C1 -0.343 0.594 -3.057 2.453 6.799 -6.513
C2 -0.705 2.042 -2.637 -0.061 -1.401 0.617
C3 -1.041 2.376 -1.383 -0.039 0.220 -0.046
C4 -1.053 1.497 -0.203 -0.040 0.007 0.025
C5 -2.072 1.639 0.745 0.003 -0.002 -0.006
C6 -2.110 0.824 1.867 0.000 -0.001 -0.008
C7 -1.131 -0.142 2.067 -0.001 0.003 0.014
C8 -0.088 -0.285 1.149 0.013 -0.011 -0.021
C9 0.964 -1.288 1.342 -0.030 0.027 0.014
C10 1.758 -1.879 0.391 0.006 -0.012 -0.013
C11 2.671 -2.821 0.933 -0.021 0.006 0.018
C12 2.559 -2.933 2.289 0.009 -0.007 0.016
S13 1.350 -1.893 2.909 0.016 -0.009 -0.009
C14 -0.057 0.548 0.027 0.009 0.009 0.015
H15 0.765 0.628 -3.316 -1.139 -0.478 0.616
H16 -0.584 -0.100 -2.443 -1.597 -4.497 4.026
H17 -0.799 0.491 -4.094 0.271 -0.390 1.361
H18 -0.755 2.827 -3.382 0.112 -0.298 -0.141
H19 -1.376 3.392 -1.208 0.027 0.036 0.051
H20 -2.839 2.387 0.591 0.005 0.000 0.000
H21 -2.909 0.934 2.586 0.000 -0.003 0.007
H22 -1.178 -0.788 2.933 -0.006 -0.002 -0.001
H23 1.670 -1.663 -0.663 0.002 0.004 -0.002
H24 3.371 -3.393 0.344 0.015 -0.009 -0.009
H25 3.119 -3.568 2.955 -0.004 0.013 -0.012
H26 0.779 0.483 -0.655 -0.001 -0.005 0.002

**C=C[C@H](S/C=C/c1ccco1)C(N)=O**

Energy above the relaxed shape: 0.314 eV

atom x y z Fx Fy Fz
C1 -2.809 0.529 -1.605 0.977 -1.220 -0.817
C2 -2.046 -0.370 -2.294 -1.672 1.356 0.874
C3 -1.442 -1.615 -1.711 0.958 1.385 -0.913
S4 -1.444 -1.666 0.053 -0.195 -0.431 1.213
C5 -0.358 -0.351 0.478 -0.178 -0.574 -1.608
C6 0.095 -0.153 1.708 0.052 0.596 0.590
C7 0.954 0.945 2.056 0.715 0.509 -0.383
C8 1.465 1.337 3.250 0.815 1.027 0.320
C9 2.294 2.513 3.004 -1.038 -1.233 -2.443
C10 2.226 2.683 1.623 0.515 0.483 2.396
O11 1.444 1.783 1.060 -1.335 -1.552 -0.260
C12 -0.045 -1.795 -2.347 -0.018 -0.115 -0.192
N13 0.741 -2.704 -1.759 -0.255 -0.886 1.879
O14 0.296 -1.227 -3.361 -0.240 0.393 -0.325
H15 -2.976 0.410 -0.538 -0.061 0.178 -0.213
H16 -3.260 1.353 -2.146 0.077 -0.051 0.222
H17 -1.927 -0.219 -3.355 0.213 -0.143 -0.080
H18 -2.009 -2.459 -2.046 -0.447 -0.674 -0.010
H19 -0.040 0.226 -0.396 -0.019 0.087 0.534
H20 -0.231 -0.736 2.560 -0.033 -0.156 -0.161
H21 1.327 0.853 4.201 -0.160 0.005 -0.043
H22 2.868 3.099 3.657 0.454 0.456 0.782
H23 2.644 3.398 0.954 0.243 0.312 -0.140
H24 1.664 -2.817 -2.121 0.277 -0.026 -0.054
H25 0.522 -2.999 -0.792 0.356 0.275 -1.167

**CC(=O)C[C@H](c1ccccc1)c1ccncc1**

Energy above the relaxed shape: 7.044 eV

atom x y z Fx Fy Fz
C1 1.080 0.344 3.778 3.802 0.055 -1.526
C2 1.458 0.429 2.261 3.624 0.192 0.957
O3 2.661 0.314 1.906 -3.160 -0.049 0.766
C4 0.400 0.886 1.331 -2.532 -5.128 0.430
C5 0.516 0.354 -0.092 2.695 1.041 -0.383
C6 -0.265 1.074 -1.163 -5.051 1.632 11.656
C7 0.071 1.127 -2.347 2.658 -2.411 -10.780
C8 -0.772 1.541 -3.411 -0.852 1.977 0.114
C9 -1.987 2.246 -3.085 10.591 -7.423 4.797
C10 -2.177 2.316 -1.774 -5.636 3.186 4.044
C11 -1.486 1.833 -0.718 2.495 -2.903 -0.053
C12 0.319 -1.124 -0.055 1.866 -4.361 -0.560
C13 1.545 -2.094 -0.050 -3.357 2.088 0.715
C14 1.405 -3.421 0.014 -4.429 -0.852 -1.835
N15 -0.038 -3.916 -0.153 12.717 -7.973 1.209
C16 -0.884 -3.131 -0.253 -12.713 0.078 0.729
C17 -0.895 -1.839 -0.117 0.707 11.310 -0.801
H18 0.592 1.173 4.153 -2.024 1.527 0.172
H19 0.610 -0.587 3.923 -0.653 -0.940 0.635
H20 2.045 0.479 4.339 -0.669 -1.037 -0.578
H21 -0.587 0.509 1.804 1.247 0.715 -0.777
H22 0.438 1.866 1.486 -0.149 4.497 -0.061
H23 1.609 0.598 -0.384 -1.356 -0.878 0.497
H24 0.879 0.433 -2.706 -0.228 1.066 0.514
H25 -0.374 1.470 -4.428 -0.425 -0.078 0.332
H26 -2.458 2.674 -3.706 -6.721 5.454 -8.223
H27 -3.153 2.888 -1.483 1.615 -0.938 -0.378
H28 -1.874 1.749 0.346 0.604 0.528 -1.679
H29 2.506 -1.747 0.032 2.095 1.427 0.016
H30 2.236 -4.103 -0.141 -0.530 -0.178 0.493
H31 -2.057 -3.615 -0.108 2.637 1.046 -1.077
H32 -1.751 -1.027 -0.314 1.127 -2.670 0.635

**Cc1ccc(/C=C\C=N\C=O)cc1**

Energy above the relaxed shape: 1.560 eV

atom x y z Fx Fy Fz
C1 -1.187 3.747 -0.721 4.345 2.682 3.519
C2 -0.395 2.526 -0.392 1.948 -0.324 -0.701
C3 0.901 2.303 -0.960 -1.115 0.946 0.102
C4 1.584 1.153 -0.690 2.062 0.258 -1.141
C5 1.091 0.149 0.059 -2.152 -3.519 2.878
C6 1.872 -1.112 0.409 2.951 3.724 -1.326
C7 1.461 -2.358 0.506 -0.776 -0.018 0.070
C8 0.109 -2.729 0.304 -2.949 -3.192 0.418
N9 -0.278 -4.006 0.595 0.691 3.731 -0.724
C10 -1.677 -4.235 0.436 3.466 -1.552 -0.787
O11 -2.542 -3.544 0.799 -2.621 2.156 1.065
C12 -0.196 0.287 0.652 0.370 2.639 0.091
C13 -0.872 1.550 0.460 2.884 -2.391 -1.367
H14 -0.466 4.753 -0.701 -1.792 -2.638 -0.495
H15 -1.839 3.920 0.096 -1.098 0.213 0.419
H16 -1.641 3.604 -1.598 -1.906 0.006 -3.360
H17 1.396 3.044 -1.587 -0.388 -0.016 0.162
H18 2.596 0.985 -1.063 -0.220 0.387 -0.160
H19 3.026 -0.896 0.452 -2.224 -0.562 0.186
H20 2.140 -3.103 0.796 0.690 -0.987 0.210
H21 -0.665 -1.990 -0.089 1.142 -1.017 0.472
H22 -1.793 -5.199 -0.018 -0.544 -0.878 -0.435
H23 -0.562 -0.341 1.468 0.159 -0.130 -0.642
H24 -1.772 1.667 0.894 -2.921 0.482 1.547